# Bond lengths and angles (calculated, gas phase, atoms numbered as in the SMILES, hydrogens last)

## CC(=O)C/C=C/OCOc1ccccc1

| bond | length (Å) |
| --- | --- |
| C1-C2 | 1.507 |
| C2=O3 | 1.210 |
| C2-C4 | 1.519 |
| C4-C5 | 1.492 |
| C5=C6 | 1.331 |
| C6-O7 | 1.366 |
| O7-C8 | 1.402 |
| C8-O9 | 1.399 |
| O9-C10 | 1.371 |
| C10:C11 | 1.393 |
| C11:C12 | 1.386 |
| C12:C13 | 1.393 |
| C13:C14 | 1.387 |
| C14:C15 | 1.394 |
| C15:C10 | 1.391 |
| C1-H16 | 1.090 |
| C1-H17 | 1.085 |
| C1-H18 | 1.090 |
| C4-H19 | 1.093 |
| C4-H20 | 1.096 |
| C5-H21 | 1.079 |
| C6-H22 | 1.081 |
| C8-H23 | 1.088 |
| C8-H24 | 1.089 |
| C11-H25 | 1.080 |
| C12-H26 | 1.081 |
| C13-H27 | 1.080 |
| C14-H28 | 1.081 |
| C15-H29 | 1.079 |

| angle | value (degrees) |
| --- | --- |
| C1-C2-O3 | 122.0 |
| C1-C2-C4 | 116.0 |
| O3-C2-C4 | 122.0 |
| C2-C4-C5 | 113.3 |
| C4-C5-C6 | 121.2 |
| C5-C6-O7 | 127.6 |
| C6-O7-C8 | 116.5 |
| O7-C8-O9 | 113.7 |
| C8-O9-C10 | 117.8 |
| O9-C10-C11 | 115.3 |
| O9-C10-C15 | 124.2 |
| C11-C10-C15 | 120.5 |
| C10-C11-C12 | 119.8 |
| C11-C12-C13 | 120.4 |

## NCC[C@H](O)[C@H](O)F

| bond | length (Å) |
| --- | --- |
| N1-C2 | 1.470 |
| C2-C3 | 1.520 |
| C3-C4 | 1.531 |
| C4-O5 | 1.416 |
| C4-C6 | 1.528 |
| C6-O7 | 1.368 |
| C6-F8 | 1.393 |
| N1-H9 | 1.011 |
| N1-H10 | 1.013 |
| C2-H11 | 1.093 |
| C2-H12 | 1.090 |
| C3-H13 | 1.091 |
| C3-H14 | 1.092 |
| C4-H15 | 1.091 |
| O5-H16 | 0.963 |
| C6-H17 | 1.088 |
| O7-H18 | 0.990 |

| angle | value (degrees) |
| --- | --- |
| N1-C2-C3 | 111.7 |
| C2-C3-C4 | 117.0 |
| C3-C4-O5 | 111.8 |
| C3-C4-C6 | 116.3 |
| O5-C4-C6 | 108.1 |
| C4-C6-O7 | 113.9 |
| C4-C6-F8 | 107.7 |
| O7-C6-F8 | 110.6 |

## NCC[C@H](O)[C@@H](O)F

| bond | length (Å) |
| --- | --- |
| N1-C2 | 1.474 |
| C2-C3 | 1.524 |
| C3-C4 | 1.530 |
| C4-O5 | 1.417 |
| C4-C6 | 1.530 |
| C6-O7 | 1.357 |
| C6-F8 | 1.415 |
| N1-H9 | 1.011 |
| N1-H10 | 1.012 |
| C2-H11 | 1.089 |
| C2-H12 | 1.092 |
| C3-H13 | 1.090 |
| C3-H14 | 1.093 |
| C4-H15 | 1.091 |
| O5-H16 | 0.961 |
| C6-H17 | 1.088 |
| O7-H18 | 0.986 |

| angle | value (degrees) |
| --- | --- |
| N1-C2-C3 | 109.8 |
| C2-C3-C4 | 116.4 |
| C3-C4-O5 | 111.2 |
| C3-C4-C6 | 116.5 |
| O5-C4-C6 | 109.3 |
| C4-C6-O7 | 115.4 |
| C4-C6-F8 | 106.6 |
| O7-C6-F8 | 109.6 |

## CN(C=O)CC=O

| bond | length (Å) |
| --- | --- |
| C1-N2 | 1.446 |
| N2-C3 | 1.357 |
| C3=O4 | 1.214 |
| N2-C5 | 1.435 |
| C5-C6 | 1.512 |
| C6=O7 | 1.204 |
| C1-H8 | 1.090 |
| C1-H9 | 1.087 |
| C1-H10 | 1.089 |
| C3-H11 | 1.099 |
| C5-H12 | 1.091 |
| C5-H13 | 1.094 |
| C6-H14 | 1.105 |

| angle | value (degrees) |
| --- | --- |
| C1-N2-C3 | 121.8 |
| C1-N2-C5 | 118.8 |
| C3-N2-C5 | 118.4 |
| N2-C3-O4 | 124.7 |
| N2-C5-C6 | 113.6 |
| C5-C6-O7 | 124.2 |